**Calculated bonds broken and formed (gas phase, 298.15 K, bond dissociation enthalpies in kcal/mol, machine-learned potential, ±0.8 kcal/mol)**

COC(=O)c1ccc(Cc2cc(C)[nH]c2OCC(C)=O)cc1 + hydrogen chloride, Cl → COC(=O)c1ccc(C(Cl)c2cc(C)[nH]c2OCC(C)=O)cc1 + hydrogen, [H][H]: ΔH 15.6 kcal/mol
  broken: C-H in COC(=O)c1ccc(Cc2cc(C)[nH]c2OCC(C)=O)cc1 83.7, Cl-H in hydrogen chloride, Cl 103.0
  formed: C-Cl in COC(=O)c1ccc(C(Cl)c2cc(C)[nH]c2OCC(C)=O)cc1 67.0, H-H in hydrogen, [H][H] 104.1